Conformers (calculated, gas phase, atoms numbered as in the SMILES, hydrogens last, ±0.1 kcal/mol):

O=N[C@@H](F)Cc1ccc([N+](=O)[O-])cc1:

conformer,shape,energy above the lowest (kcal/mol)
1,O1-N2-C3-F4 -5°; N2-C3-C5-C6 172°; C3-C5-C6-C7 79°; C8-C9-N10-O11 -2°,0.00
2,O1-N2-C3-F4 -2°; N2-C3-C5-C6 -64°; C3-C5-C6-C7 -83°; C8-C9-N10-O11 -178°,0.05
3,O1-N2-C3-F4 168°; N2-C3-C5-C6 179°; C3-C5-C6-C7 84°; C8-C9-N10-O11 178°,0.07
4,O1-N2-C3-F4 151°; N2-C3-C5-C6 72°; C3-C5-C6-C7 82°; C8-C9-N10-O11 -180°,0.75
5,O1-N2-C3-F4 1°; N2-C3-C5-C6 70°; C3-C5-C6-C7 -94°; C8-C9-N10-O11 -1°,0.84

O=N[C@@H](O)CC1CC1:

conformer,shape,energy above the lowest (kcal/mol)
1,O1-N2-C3-O4 2°; N2-C3-O4-H10 -5°; N2-C3-C5-C6 -67°; C3-C5-C6-C7 85°; hydrogen bond O4-H···O1 1.91 Å,0.00
2,O1-N2-C3-O4 1°; N2-C3-O4-H10 -4°; N2-C3-C5-C6 172°; C3-C5-C6-C7 -83°; hydrogen bond O4-H···O1 1.91 Å,0.06
3,O1-N2-C3-O4 3°; N2-C3-O4-H10 -10°; N2-C3-C5-C6 170°; C3-C5-C6-C7 153°; hydrogen bond O4-H···O1 1.92 Å,0.84
4,O1-N2-C3-O4 3°; N2-C3-O4-H10 -8°; N2-C3-C5-C6 171°; C3-C5-C6-C7 -19°; hydrogen bond O4-H···O1 1.91 Å,2.22
5,O1-N2-C3-O4 149°; N2-C3-O4-H10 78°; N2-C3-C5-C6 -65°; C3-C5-C6-C7 -156°,3.21

O=N[C@@H](O)CCCO:

conformer,shape,energy above the lowest (kcal/mol)
1,O1-N2-C3-O4 2°; N2-C3-O4-H10 -6°; N2-C3-C5-C6 162°; C3-C5-C6-C7 64°; C5-C6-C7-O8 -77°; hydrogen bond O4-H···O1 1.89 Å; hydrogen bond O8-H···O4 1.91 Å,0.00
2,O1-N2-C3-O4 3°; N2-C3-O4-H10 -8°; N2-C3-C5-C6 -179°; C3-C5-C6-C7 -53°; C5-C6-C7-O8 -52°; hydrogen bond O4-H···O1 1.92 Å,1.26
3,O1-N2-C3-O4 -2°; N2-C3-O4-H10 57°; N2-C3-C5-C6 -88°; C3-C5-C6-C7 55°; C5-C6-C7-O8 -83°; hydrogen bond O4-H···O8 1.91 Å,1.95
4,O1-N2-C3-O4 5°; N2-C3-O4-H10 -10°; N2-C3-C5-C6 65°; C3-C5-C6-C7 175°; C5-C6-C7-O8 -61°; hydrogen bond O4-H···O1 1.93 Å,2.22
5,O1-N2-C3-O4 2°; N2-C3-O4-H10 -6°; N2-C3-C5-C6 164°; C3-C5-C6-C7 66°; C5-C6-C7-O8 173°; hydrogen bond O4-H···O1 1.90 Å,2.27

O=N[C@@H](O)CCF:

conformer,shape,energy above the lowest (kcal/mol)
1,O1-N2-C3-O4 4°; N2-C3-O4-H9 -8°; N2-C3-C5-C6 174°; C3-C5-C6-F7 -63°; hydrogen bond O4-H···O1 1.92 Å,0.00
2,O1-N2-C3-O4 5°; N2-C3-O4-H9 -7°; N2-C3-C5-C6 -74°; C3-C5-C6-F7 63°; hydrogen bond O4-H···O1 1.91 Å,0.70
3,O1-N2-C3-O4 7°; N2-C3-O4-H9 -14°; N2-C3-C5-C6 67°; C3-C5-C6-F7 64°; hydrogen bond O4-H···O1 1.94 Å,1.07
4,O1-N2-C3-O4 7°; N2-C3-O4-H9 -16°; N2-C3-C5-C6 -68°; C3-C5-C6-F7 179°; hydrogen bond O4-H···O1 1.95 Å,1.62
5,O1-N2-C3-O4 -14°; N2-C3-O4-H9 67°; N2-C3-C5-C6 -59°; C3-C5-C6-F7 -57°,2.61

O=N[C@@H](O)CO:

conformer,shape,energy above the lowest (kcal/mol)
1,O1-N2-C3-O4 2°; N2-C3-O4-H8 -7°; N2-C3-C5-O6 -68°; C3-C5-O6-H11 -56°; hydrogen bond O4-H···O1 1.91 Å,0.00
2,O1-N2-C3-O4 -2°; N2-C3-O4-H8 2°; N2-C3-C5-O6 178°; C3-C5-O6-H11 55°; hydrogen bond O4-H···O1 1.92 Å,0.85
3,O1-N2-C3-O4 -17°; N2-C3-O4-H8 68°; N2-C3-C5-O6 -72°; C3-C5-O6-H11 82°,2.09
4,O1-N2-C3-O4 -13°; N2-C3-O4-H8 51°; N2-C3-C5-O6 -67°; C3-C5-O6-H11 -172°,2.72
5,O1-N2-C3-O4 3°; N2-C3-O4-H8 -6°; N2-C3-C5-O6 68°; C3-C5-O6-H11 75°; hydrogen bond O4-H···O1 1.91 Å,3.36

O=N[C@@H](O)COc1ccccc1:

conformer,shape,energy above the lowest (kcal/mol)
1,O1-N2-C3-O4 -5°; N2-C3-O4-H14 15°; N2-C3-C5-O6 -60°; C3-C5-O6-C7 -175°; C5-O6-C7-C8 -3°; hydrogen bond O4-H···O1 1.95 Å,0.00
2,O1-N2-C3-O4 4°; N2-C3-O4-H14 -7°; N2-C3-C5-O6 70°; C3-C5-O6-C7 180°; C5-O6-C7-C8 179°; hydrogen bond O4-H···O1 1.91 Å,0.52
3,O1-N2-C3-O4 5°; N2-C3-O4-H14 -9°; N2-C3-C5-O6 71°; C3-C5-O6-C7 76°; C5-O6-C7-C8 3°; hydrogen bond O4-H···O1 1.92 Å,0.97